**Computed conformers (isolated molecules, atoms numbered as in the SMILES, hydrogens last, ±0.004 eV)**

**CP(C)/C=C\[C@@H](C=O)[N+](=O)[O-]**

conformer,shape,ΔE (eV)
1,C1-P2-C4-C5 -110°; C4-C5-C6-C7 95°; C5-C6-C7-O8 -60°; C5-C6-N9-O10 -63°,0.000
2,C1-P2-C4-C5 -113°; C4-C5-C6-C7 92°; C5-C6-C7-O8 -44°; C5-C6-N9-O10 -7°,0.002
3,C1-P2-C4-C5 -145°; C4-C5-C6-C7 128°; C5-C6-C7-O8 -100°; C5-C6-N9-O10 111°,0.054
4,C1-P2-C4-C5 -117°; C4-C5-C6-C7 -40°; C5-C6-C7-O8 -69°; C5-C6-N9-O10 -61°,0.080

**CP(C)/C=C/[C@@H](C=O)c1ccc([N+](=O)[O-])cc1**

conformer,shape,ΔE (eV)
1,C1-P2-C4-C5 130°; C4-C5-C6-C7 125°; C5-C6-C7-O8 11°; C5-C6-C9-C10 113°; C11-C12-N13-O14 -179°,0.000
2,C1-P2-C4-C5 129°; C4-C5-C6-C7 100°; C5-C6-C7-O8 112°; C5-C6-C9-C10 117°; C11-C12-N13-O14 -179°,0.000
3,C1-P2-C4-C5 -129°; C4-C5-C6-C7 105°; C5-C6-C7-O8 114°; C5-C6-C9-C10 -65°; C11-C12-N13-O14 0°,0.000
4,C1-P2-C4-C5 -71°; C4-C5-C6-C7 -130°; C5-C6-C7-O8 3°; C5-C6-C9-C10 106°; C11-C12-N13-O14 0°,0.046

**CS(=O)(=O)[C@@H](C=O)/C=C\C1CC1**

conformer,shape,ΔE (eV)
1,C1-S2-C5-C6 -73°; S2-C5-C6-O7 100°; S2-C5-C8-C9 89°; C8-C9-C10-C11 142°,0.000
2,C1-S2-C5-C6 -71°; S2-C5-C6-O7 97°; S2-C5-C8-C9 111°; C8-C9-C10-C11 -120°,0.033
3,C1-S2-C5-C6 65°; S2-C5-C6-O7 -93°; S2-C5-C8-C9 95°; C8-C9-C10-C11 139°,0.037
4,C1-S2-C5-C6 172°; S2-C5-C6-O7 137°; S2-C5-C8-C9 110°; C8-C9-C10-C11 55°,0.076